**Electron affinities of radicals, computed (isolated molecules, 298.15 K, ±0.6 kcal/mol)**

radical	anion	electron affinity (kcal/mol)
CC(C)(C)CNC(=O)[C](N)C(F)(F)F	CC(C)(C)CNC(=O)[C-](N)C(F)(F)F	38.6
CC(C)CC([O])CCc1ccccc1	CC(C)CC([O-])CCc1ccccc1	50.6
CC(C)(C)CNC(=O)C([NH])C(F)(F)F	CC(C)(C)CNC(=O)C([NH-])C(F)(F)F	51.3
CC(C)(C)C[N]C(=O)C(N)C(F)(F)F	CC(C)(C)C[N-]C(=O)C(N)C(F)(F)F	76.6